Reaction energies (calculated, isolated molecules, 298.15 K, machine-learned potential, ±0.7 kcal/mol)

reaction                                            ΔH (kcal/mol)  ΔG (kcal/mol)
CC1CCCCO1 + ClCl -> CC1(Cl)CCCCO1 + Cl              -35.7          -34.8
CCC1CCCC(Br)O1 + ClCl -> CCC1CCCC(Cl)(Br)O1 + Cl    -27.3          -26.5
CCC1CCCC(C#N)O1 + ClCl -> CCC1CCC(Cl)C(C#N)O1 + Cl  -29.1          -28.5
CCC1CCCC(C(=O)O)O1 + C -> CCC1CCCC(C)O1 + O=CO      6.5            4.5